Computed positions (Å), relaxed molecules. Atoms in the order of the SMILES, hydrogens last

C/C(N)=C/c1ccc(C)cc1

atom x y z
C1 -2.570 -2.701 1.534
C2 -1.855 -1.488 1.026
N3 -2.620 -0.323 1.082
C4 -0.579 -1.547 0.598
C5 0.228 -0.441 0.075
C6 0.131 0.874 0.545
C7 0.926 1.885 0.015
C8 1.850 1.627 -0.994
C9 2.681 2.727 -1.590
C10 1.969 0.311 -1.446
C11 1.178 -0.700 -0.922
H12 -1.922 -3.572 1.512
H13 -2.907 -2.542 2.559
H14 -3.453 -2.911 0.927
H15 -2.309 0.415 0.470
H16 -3.609 -0.489 0.990
H17 -0.113 -2.523 0.601
H18 -0.537 1.103 1.363
H19 0.835 2.890 0.408
H20 3.657 2.357 -1.901
H21 2.835 3.534 -0.875
H22 2.194 3.151 -2.468
H23 2.692 0.079 -2.218
H24 1.292 -1.713 -1.289

CN(Cc1ccc([N+](=O)[O-])cc1)C(=O)CC(F)F

atom x y z
C1 1.771 1.293 0.756
N2 0.753 1.317 -0.274
C3 0.891 0.319 -1.327
C4 0.457 -1.052 -0.875
C5 -0.903 -1.325 -0.694
C6 -1.318 -2.572 -0.254
C7 -0.356 -3.538 0.003
N8 -0.789 -4.863 0.468
O9 -1.990 -5.058 0.581
O10 0.079 -5.689 0.715
C11 0.997 -3.303 -0.167
C12 1.395 -2.048 -0.610
C13 -0.378 2.069 -0.245
O14 -1.280 1.916 -1.057
C15 -0.495 3.118 0.845
C16 -1.572 4.116 0.504
F17 -1.129 4.945 -0.475
F18 -1.815 4.890 1.598
H19 1.523 1.967 1.567
H20 1.857 0.286 1.169
H21 2.738 1.582 0.342
H22 1.939 0.297 -1.628
H23 0.287 0.649 -2.168
H24 -1.626 -0.550 -0.904
H25 -2.360 -2.806 -0.113
H26 1.707 -4.086 0.043
H27 2.448 -1.844 -0.757
H28 0.432 3.668 0.995
H29 -0.759 2.635 1.786
H30 -2.503 3.667 0.176

COC(=O)CC(=O)N(C)CP(C)C

atom x y z
C1 -0.763 -0.214 -4.603
O2 0.051 0.628 -3.777
C3 -0.053 0.384 -2.465
O4 -0.765 -0.469 -1.997
C5 0.810 1.332 -1.671
C6 1.087 0.800 -0.277
O7 2.116 0.175 -0.067
N8 0.163 1.050 0.683
C9 -1.087 1.754 0.454
C10 0.412 0.562 2.028
P11 -0.649 -0.910 2.431
C12 0.181 -1.367 4.005
C13 0.112 -2.127 1.294
H14 -1.812 -0.090 -4.350
H15 -0.483 -1.255 -4.468
H16 -0.571 0.107 -5.620
H17 0.322 2.307 -1.669
H18 1.768 1.438 -2.172
H19 -1.814 1.394 1.178
H20 -1.484 1.539 -0.532
H21 -0.969 2.833 0.582
H22 0.193 1.359 2.743
H23 1.466 0.302 2.098
H24 1.264 -1.443 3.886
H25 -0.044 -0.628 4.773
H26 -0.203 -2.328 4.344
H27 1.199 -2.138 1.374
H28 -0.283 -3.116 1.525
H29 -0.164 -1.882 0.269

C=C(/C=C\c1ccc(C)cc1)CF

atom x y z
C1 2.434 3.252 0.731
C2 1.633 2.285 0.265
C3 0.356 2.648 -0.357
C4 -0.672 1.870 -0.737
C5 -0.860 0.428 -0.482
C6 -1.055 -0.464 -1.539
C7 -1.259 -1.817 -1.297
C8 -1.296 -2.319 0.004
C9 -1.499 -3.784 0.265
C10 -1.129 -1.422 1.058
C11 -0.917 -0.070 0.821
C12 2.084 0.851 0.290
F13 3.443 0.776 0.559
H14 3.400 3.026 1.156
H15 2.127 4.287 0.679
H16 0.266 3.707 -0.571
H17 -1.478 2.358 -1.273
H18 -1.036 -0.097 -2.555
H19 -1.399 -2.493 -2.131
H20 -0.547 -4.280 0.461
H21 -1.960 -4.275 -0.590
H22 -2.136 -3.942 1.134
H23 -1.174 -1.785 2.077
H24 -0.806 0.615 1.651
H25 1.907 0.375 -0.674
H26 1.574 0.272 1.057